Calculated electron affinities of radicals (isolated molecules, 298.15 K, ±0.6 kcal/mol)

radical	anion	electron affinity (kcal/mol)
C=COC(=O)[CH]c1ccc(OC)cc1	C=COC(=O)[CH-]c1ccc(OC)cc1	48.6